Bond dissociation enthalpy by substituent (computed, gas phase, 298.15 K, from a machine-learned potential, ±0.02 eV)

substituent: molecule; product; bond dissociation enthalpy (eV)
- 4-aminophenyl: NCNC(=O)Nc1ccc(N)cc1; NC[N]C(=O)Nc1ccc(N)cc1 + [H]; 4.393
- carboxymethyl: NCNC(=O)NCC(=O)O; NC[N]C(=O)NCC(=O)O + [H]; 4.472
- chloromethyl: NCNC(=O)NCCl; NC[N]C(=O)NCCl + [H]; 4.485
- trimethylsilyl: C[Si](C)(C)NC(=O)NCN; C[Si](C)(C)NC(=O)[N]CN + [H]; 4.501
- hydroxymethyl: NCNC(=O)NCO; NC[N]C(=O)NCO + [H]; 4.507
- 2-hydroxyethyl: NCNC(=O)NCCO; NC[N]C(=O)NCCO + [H]; 4.514
- cyanomethyl: N#CCNC(=O)NCN; N#CCNC(=O)[N]CN + [H]; 4.528
- fluoromethyl: NCNC(=O)NCF; NC[N]C(=O)NCF + [H]; 4.540
- difluoromethyl: NCNC(=O)NC(F)F; NC[N]C(=O)NC(F)F + [H]; 4.550
- dihydroxyboryl: NCNC(=O)NB(O)O; NC[N]C(=O)NB(O)O + [H]; 4.566
- methylsulfonyl: CS(=O)(=O)NC(=O)NCN; CS(=O)(=O)NC(=O)[N]CN + [H]; 4.700
- carboxy: NCNC(=O)NC(=O)O; NC[N]C(=O)NC(=O)O + [H]; 4.738

- ethynyl: C#CCNC(=O)c1cccc(F)c1; C#C[CH2] + [NH]C(=O)c1cccc(F)c1; 3.527
- formyl: O=CCNC(=O)c1cccc(F)c1; [CH2]C=O + [NH]C(=O)c1cccc(F)c1; 3.844
- mercapto: O=C(NCS)c1cccc(F)c1; [NH]C(=O)c1cccc(F)c1 + [CH2]S; 3.874
- cyclopropyl: O=C(NCC1CC1)c1cccc(F)c1; [NH]C(=O)c1cccc(F)c1 + [CH2]C1CC1; 4.003
- chloro: O=C(NCCl)c1cccc(F)c1; [NH]C(=O)c1cccc(F)c1 + [CH2]Cl; 4.034
- H: CNC(=O)c1cccc(F)c1; [CH3] + [NH]C(=O)c1cccc(F)c1; 4.055
- methyl: CCNC(=O)c1cccc(F)c1; [CH2]C + [NH]C(=O)c1cccc(F)c1; 4.099
- methoxy: COCNC(=O)c1cccc(F)c1; [CH2]OC + [NH]C(=O)c1cccc(F)c1; 4.112
- trifluoromethyl: O=C(NCC(F)(F)F)c1cccc(F)c1; [NH]C(=O)c1cccc(F)c1 + [CH2]C(F)(F)F; 4.141
- hydroxymethyl: O=C(NCCO)c1cccc(F)c1; [NH]C(=O)c1cccc(F)c1 + [CH2]CO; 4.192
- aminomethyl: NCCNC(=O)c1cccc(F)c1; [CH2]CN + [NH]C(=O)c1cccc(F)c1; 4.219
- acetoxy: CC(=O)OCNC(=O)c1cccc(F)c1; [CH2]OC(C)=O + [NH]C(=O)c1cccc(F)c1; 4.255

- mercapto: OCCCCCS; OCCC[CH]CS + [H]; 4.121
- methylsulfonyl: CS(=O)(=O)CCCCCO; CS(=O)(=O)C[CH]CCCO + [H]; 4.157
- formyl: O=CCCCCCO; O=CC[CH]CCCO + [H]; 4.178
- phenyl: OCCCCCc1ccccc1; OCCC[CH]Cc1ccccc1 + [H]; 4.184
- chloro: OCCCCCCl; OCCC[CH]CCl + [H]; 4.246
- methoxycarbonyl: COC(=O)CCCCCO; COC(=O)C[CH]CCCO + [H]; 4.257
- tert-butyl: CC(C)(C)CCCCCO; CC(C)(C)C[CH]CCCO + [H]; 4.267
- isopropyl: CC(C)CCCCCO; CC(C)C[CH]CCCO + [H]; 4.271
- cyclopropyl: OCCCCCC1CC1; OCCC[CH]CC1CC1 + [H]; 4.289
- azido: [N-]=[N+]=NCCCCCO; [N-]=[N+]=NC[CH]CCCO + [H]; 4.310
- trifluoromethyl: OCCCCCC(F)(F)F; OCCC[CH]CC(F)(F)F + [H]; 4.334
- cyano: N#CCCCCCO; N#CC[CH]CCCO + [H]; 4.337